Computed conformers (isolated molecules, atoms numbered as in the SMILES, hydrogens last, ±0.4 kJ/mol):

CC(=O)C/C=C/CC(C)C:

{"conformer": "1", "shape": "C1-C2-C4-C5 -83°; C2-C4-C5-C6 114°; C5-C6-C7-C8 121°; C6-C7-C8-C9 173°", "energy_above_the_lowest_kj_per_mol": 0.00}
{"conformer": "2", "shape": "C1-C2-C4-C5 82°; C2-C4-C5-C6 -115°; C5-C6-C7-C8 118°; C6-C7-C8-C9 174°", "energy_above_the_lowest_kj_per_mol": 0.63}
{"conformer": "3", "shape": "C1-C2-C4-C5 -168°; C2-C4-C5-C6 125°; C5-C6-C7-C8 116°; C6-C7-C8-C9 172°", "energy_above_the_lowest_kj_per_mol": 0.82}
{"conformer": "4", "shape": "C1-C2-C4-C5 166°; C2-C4-C5-C6 -127°; C5-C6-C7-C8 121°; C6-C7-C8-C9 -65°", "energy_above_the_lowest_kj_per_mol": 1.54}
{"conformer": "5", "shape": "C1-C2-C4-C5 70°; C2-C4-C5-C6 108°; C5-C6-C7-C8 119°; C6-C7-C8-C9 173°", "energy_above_the_lowest_kj_per_mol": 2.52}

CC(=O)C/C=C\CC(N)=O:

{"conformer": "1", "shape": "C1-C2-C4-C5 85°; C2-C4-C5-C6 86°; C5-C6-C7-C8 -118°; C6-C7-C8-N9 99°; C7-C8-N9-H20 -11°; hydrogen bond N9-H···O3 2.04 Å", "energy_above_the_lowest_kj_per_mol": 0.00}
{"conformer": "2", "shape": "C1-C2-C4-C5 -157°; C2-C4-C5-C6 -91°; C5-C6-C7-C8 115°; C6-C7-C8-N9 -48°; C7-C8-N9-H20 -174°; hydrogen bond N9-H···O3 2.02 Å", "energy_above_the_lowest_kj_per_mol": 0.29}
{"conformer": "3", "shape": "C1-C2-C4-C5 121°; C2-C4-C5-C6 92°; C5-C6-C7-C8 -121°; C6-C7-C8-N9 80°; C7-C8-N9-H20 -9°; hydrogen bond N9-H···O3 1.99 Å", "energy_above_the_lowest_kj_per_mol": 1.51}
{"conformer": "4", "shape": "C1-C2-C4-C5 -170°; C2-C4-C5-C6 92°; C5-C6-C7-C8 -60°; C6-C7-C8-N9 -62°; C7-C8-N9-H20 166°", "energy_above_the_lowest_kj_per_mol": 7.79}

CC(=O)C/C=C\CCN:

{"conformer": "1", "shape": "C1-C2-C4-C5 173°; C2-C4-C5-C6 -109°; C5-C6-C7-C8 93°; C6-C7-C8-N9 -64°; C7-C8-N9-H21 69°", "energy_above_the_lowest_kj_per_mol": 0.00}
{"conformer": "2", "shape": "C1-C2-C4-C5 -55°; C2-C4-C5-C6 -75°; C5-C6-C7-C8 115°; C6-C7-C8-N9 -63°; C7-C8-N9-H21 177°", "energy_above_the_lowest_kj_per_mol": 4.21}
{"conformer": "3", "shape": "C1-C2-C4-C5 73°; C2-C4-C5-C6 74°; C5-C6-C7-C8 -107°; C6-C7-C8-N9 177°; C7-C8-N9-H21 176°", "energy_above_the_lowest_kj_per_mol": 8.55}
{"conformer": "4", "shape": "C1-C2-C4-C5 72°; C2-C4-C5-C6 73°; C5-C6-C7-C8 -107°; C6-C7-C8-N9 178°; C7-C8-N9-H21 -62°", "energy_above_the_lowest_kj_per_mol": 9.08}
{"conformer": "5", "shape": "C1-C2-C4-C5 67°; C2-C4-C5-C6 83°; C5-C6-C7-C8 110°; C6-C7-C8-N9 -65°; C7-C8-N9-H21 54°", "energy_above_the_lowest_kj_per_mol": 10.23}

CC(=O)C/C=C\CCc1ccccc1:

{"conformer": "1", "shape": "C1-C2-C4-C5 78°; C2-C4-C5-C6 -128°; C5-C6-C7-C8 123°; C6-C7-C8-C9 -69°; C7-C8-C9-C10 -77°", "energy_above_the_lowest_kj_per_mol": 0.00}
{"conformer": "2", "shape": "C1-C2-C4-C5 -178°; C2-C4-C5-C6 146°; C5-C6-C7-C8 94°; C6-C7-C8-C9 -68°; C7-C8-C9-C10 98°", "energy_above_the_lowest_kj_per_mol": 0.72}
{"conformer": "3", "shape": "C1-C2-C4-C5 71°; C2-C4-C5-C6 75°; C5-C6-C7-C8 -107°; C6-C7-C8-C9 179°; C7-C8-C9-C10 100°", "energy_above_the_lowest_kj_per_mol": 1.81}
{"conformer": "4", "shape": "C1-C2-C4-C5 69°; C2-C4-C5-C6 82°; C5-C6-C7-C8 102°; C6-C7-C8-C9 -70°; C7-C8-C9-C10 95°", "energy_above_the_lowest_kj_per_mol": 3.00}

CC(=O)C/C=C/COC(C)=O:

{"conformer": "1", "shape": "C1-C2-C4-C5 -168°; C2-C4-C5-C6 125°; C5-C6-C7-O8 -117°; C6-C7-O8-C9 -78°; C7-O8-C9-C10 179°", "energy_above_the_lowest_kj_per_mol": 0.00}
{"conformer": "2", "shape": "C1-C2-C4-C5 165°; C2-C4-C5-C6 -129°; C5-C6-C7-O8 -114°; C6-C7-O8-C9 -77°; C7-O8-C9-C10 179°", "energy_above_the_lowest_kj_per_mol": 0.04}
{"conformer": "3", "shape": "C1-C2-C4-C5 89°; C2-C4-C5-C6 -113°; C5-C6-C7-O8 115°; C6-C7-O8-C9 79°; C7-O8-C9-C10 -179°", "energy_above_the_lowest_kj_per_mol": 0.33}
{"conformer": "4", "shape": "C1-C2-C4-C5 -167°; C2-C4-C5-C6 129°; C5-C6-C7-O8 122°; C6-C7-O8-C9 177°; C7-O8-C9-C10 179°", "energy_above_the_lowest_kj_per_mol": 1.59}
{"conformer": "5", "shape": "C1-C2-C4-C5 170°; C2-C4-C5-C6 -126°; C5-C6-C7-O8 125°; C6-C7-O8-C9 176°; C7-O8-C9-C10 -179°", "energy_above_the_lowest_kj_per_mol": 1.64}

CC(=O)C/C=C/COP(=O)(O)O:

{"conformer": "1", "shape": "C1-C2-C4-C5 163°; C2-C4-C5-C6 106°; C5-C6-C7-O8 100°; C6-C7-O8-P9 -71°; C7-O8-P9-O10 -31°; hydrogen bond O11-H···O3 1.80 Å", "energy_above_the_lowest_kj_per_mol": 0.00}
{"conformer": "2", "shape": "C1-C2-C4-C5 177°; C2-C4-C5-C6 112°; C5-C6-C7-O8 20°; C6-C7-O8-P9 76°; C7-O8-P9-O10 23°; hydrogen bond O12-H···O3 1.81 Å", "energy_above_the_lowest_kj_per_mol": 4.92}
{"conformer": "3", "shape": "C1-C2-C4-C5 -179°; C2-C4-C5-C6 113°; C5-C6-C7-O8 20°; C6-C7-O8-P9 76°; C7-O8-P9-O10 21°; hydrogen bond O12-H···O3 1.80 Å", "energy_above_the_lowest_kj_per_mol": 7.07}
{"conformer": "4", "shape": "C1-C2-C4-C5 172°; C2-C4-C5-C6 98°; C5-C6-C7-O8 109°; C6-C7-O8-P9 -94°; C7-O8-P9-O10 169°; hydrogen bond O12-H···O3 1.86 Å", "energy_above_the_lowest_kj_per_mol": 11.33}
{"conformer": "5", "shape": "C1-C2-C4-C5 161°; C2-C4-C5-C6 102°; C5-C6-C7-O8 113°; C6-C7-O8-P9 -64°; C7-O8-P9-O10 -160°; hydrogen bond O12-H···O3 1.81 Å", "energy_above_the_lowest_kj_per_mol": 13.52}